## Acidities (calculated, isolated molecules, 298.15 K, ±0.5 kcal/mol)

### CC(=O)Nc1cc(CN)ccn1

| ion formed | atom | deprotonation enthalpy (kcal/mol) |
| --- | --- | --- |
| CC(=O)[N-]c1cc(CN)ccn1 | N | 349.6 |
| [CH2-]C(=O)Nc1cc(CN)ccn1 | C | 365.3 |
| CC(=O)Nc1cc(C[NH-])ccn1 | N | 383.5 |

### CCOc1ccc2ccnc(C(C)(C)CNO)c2c1

| ion formed | atom | deprotonation enthalpy (kcal/mol) |
| --- | --- | --- |
| CCOc1ccc2ccnc(C(C)(C)CN[O-])c2c1 | O | 367.0 |
| CCOc1ccc2ccnc(C(C)(C)C[N-]O)c2c1 | N | 380.9 |

### C=CC(=O)C1CC1

| ion formed | atom | deprotonation enthalpy (kcal/mol) |
| --- | --- | --- |
| C=CC(=O)[C-]1CC1 | C | 375.2 |

### CC(C)CC(=O)CN(C)C

| ion formed | atom | deprotonation enthalpy (kcal/mol) |
| --- | --- | --- |
| CC(C)[CH-]C(=O)CN(C)C | C | 362.7 |
| CC(C)CC(=O)[CH-]N(C)C | C | 363.4 |

### CC(=O)NCC(F)OC(C)=O

| ion formed | atom | deprotonation enthalpy (kcal/mol) |
| --- | --- | --- |
| [CH2-]C(=O)OC(F)CNC(C)=O | C | 351.4 |
| CC(=O)[N-]CC(F)OC(C)=O | N | 353.0 |
| [CH2-]C(=O)NCC(F)OC(C)=O | C | 368.4 |